Geometry and vibrations (calculated, isolated molecules, Å, at the energy minimum):

C=C[C@@H]1CC[C@@]23CCCCC[C@@H]2CN(C(F)F)C[C@H]13, C16H25F2N:

Vibrational wavenumbers, cm⁻¹: 55, 61, 70, 88, 112, 132, 142, 170, 185, 212, 262, 272, 290, 312, 326, 359, 368, 382, 394, 401, 449, 465, 512, 518, 539, 551, 608, 613, 650, 671, 705, 754, 773, 790, 822, 864, 873, 887, 909, 934, 937, 945, 950, 961, 968, 985, 988, 1007, 1012, 1019, 1041, 1063, 1087, 1096, 1109, 1112, 1132, 1145, 1154, 1159, 1173, 1188, 1213, 1221, 1229, 1250, 1256, 1274, 1280, 1286, 1302, 1316, 1320, 1327, 1331, 1334, 1338, 1354, 1358, 1369, 1380, 1384, 1391, 1395, 1398, 1405, 1413, 1424, 1430, 1456, 1465, 1485, 1488, 1491, 1498, 1500, 1507, 1509, 1516, 1523, 1684, 3011, 3020, 3024, 3026, 3028, 3031, 3032, 3043, 3044, 3049, 3051, 3053, 3058, 3067, 3071, 3078, 3089, 3099, 3103, 3111, 3112, 3127, 3136, 3145, 3232
Zero-point energy: 1032.7 kJ/mol
Entropy at 298.15 K (vibrations below 60 cm^-1 counted as 60): 548.0 J/(mol K)
Rotational constants (GHz): 0.425, 0.371, 0.235

44
C=C[C@@H]1CC[C@@]23CCCCC[C@@H]2CN(C(F)F)C[C@H]13
C -4.436 0.214 -0.505
C -3.252 0.472 0.051
C -2.304 -0.586 0.530
C -1.730 -0.314 1.948
C -0.222 -0.601 1.857
C 0.137 -0.151 0.437
C 0.101 1.387 0.321
C 0.778 2.188 1.434
C 2.220 1.792 1.781
C 3.021 1.169 0.640
C 2.747 -0.326 0.464
C 1.418 -0.744 -0.170
C 1.453 -0.478 -1.688
N 0.232 -0.833 -2.421
C 0.216 -2.102 -2.985
F 1.231 -2.248 -3.874
F 0.419 -3.137 -2.079
C -1.027 -0.416 -1.796
C -1.031 -0.800 -0.330
H -4.785 -0.803 -0.634
H -5.087 1.009 -0.840
H -2.952 1.508 0.171
H -2.861 -1.525 0.531
H -2.227 -0.915 2.708
H -1.892 0.732 2.215
H -0.036 -1.675 1.943
H 0.342 -0.105 2.645
H -0.935 1.724 0.269
H 0.538 1.685 -0.632
H 0.765 3.233 1.119
H 0.170 2.145 2.340
H 2.738 2.680 2.146
H 2.223 1.083 2.613
H 4.084 1.281 0.866
H 2.855 1.716 -0.291
H 2.824 -0.794 1.450
H 3.547 -0.766 -0.139
H 1.342 -1.829 -0.046
H 1.661 0.575 -1.883
H 2.274 -1.041 -2.129
H -0.730 -2.303 -3.481
H -1.852 -0.887 -2.334
H -1.143 0.661 -1.924
H -0.834 -1.876 -0.299

C=C[C@@H]1CC[C@@H]2[C@@H](C1)SCC[C@@]2(C=C)SC, C14H22S2:

Vibrational wavenumbers, cm⁻¹: 42, 72, 87, 103, 118, 136, 144, 182, 201, 212, 229, 236, 251, 269, 321, 332, 346, 355, 382, 390, 418, 447, 480, 487, 553, 592, 637, 662, 721, 742, 748, 779, 811, 840, 877, 898, 922, 933, 937, 950, 958, 974, 979, 1007, 1012, 1023, 1025, 1031, 1048, 1059, 1072, 1104, 1118, 1131, 1156, 1176, 1192, 1203, 1226, 1255, 1274, 1283, 1301, 1320, 1331, 1334, 1335, 1345, 1348, 1357, 1367, 1375, 1381, 1395, 1410, 1453, 1459, 1473, 1475, 1489, 1494, 1494, 1496, 1503, 1674, 1690, 2984, 3004, 3016, 3022, 3025, 3036, 3040, 3042, 3062, 3073, 3077, 3090, 3098, 3117, 3130, 3134, 3142, 3151, 3155, 3178, 3238, 3241
Zero-point energy: 870.3 kJ/mol
Entropy at 298.15 K (vibrations below 60 cm^-1 counted as 60): 541.4 J/(mol K)
Rotational constants (GHz): 0.722, 0.288, 0.238

38
C=C[C@@H]1CC[C@@H]2[C@@H](C1)SCC[C@@]2(C=C)SC
C -2.235 4.036 2.139
C -0.950 3.720 1.988
C -0.403 2.395 1.543
C 0.451 2.560 0.286
C 1.065 1.231 -0.132
C -0.012 0.175 -0.417
C -0.890 0.008 0.830
C -1.474 1.345 1.288
S -2.321 -1.067 0.553
C -1.461 -2.508 -0.096
C -0.570 -2.150 -1.277
C 0.559 -1.174 -0.937
C 1.599 -1.751 -0.017
C 1.770 -3.039 0.288
S 1.440 -0.729 -2.502
C 1.927 -2.340 -3.134
H -3.028 3.325 1.958
H -2.527 5.028 2.452
H -0.201 4.481 2.183
H 0.258 2.027 2.338
H 1.239 3.295 0.461
H -0.178 2.951 -0.519
H 1.715 0.887 0.677
H 1.696 1.368 -1.009
H -0.659 0.559 -1.215
H -0.288 -0.423 1.637
H -2.151 1.708 0.508
H -2.074 1.182 2.185
H -0.895 -2.980 0.705
H -2.240 -3.201 -0.412
H -0.145 -3.067 -1.688
H -1.181 -1.697 -2.060
H 2.315 -1.038 0.372
H 1.113 -3.818 -0.071
H 2.591 -3.345 0.921
H 2.636 -2.143 -3.935
H 1.084 -2.895 -3.537
H 2.425 -2.919 -2.357